Bond dissociation enthalpy by substituent, computed (gas phase, 298.15 K, ±2 kJ/mol)

substituent	molecule	product	bond dissociation enthalpy (kJ/mol)
4-methoxyphenyl	COc1ccc(COC(=O)OC[N+](=O)[O-])cc1	COc1ccc([CH]OC(=O)OC[N+](=O)[O-])cc1 + [H]	368
2-hydroxyethyl	O=C(OCCCO)OC[N+](=O)[O-]	O=C(O[CH]CCO)OC[N+](=O)[O-] + [H]	417
methoxymethyl	COCCOC(=O)OC[N+](=O)[O-]	COC[CH]OC(=O)OC[N+](=O)[O-] + [H]	418
chloro	O=C(OCCl)OC[N+](=O)[O-]	O=C(O[CH]Cl)OC[N+](=O)[O-] + [H]	418
H	COC(=O)OC[N+](=O)[O-]	[CH2]OC(=O)OC[N+](=O)[O-] + [H]	422
fluoro	O=C(OCF)OC[N+](=O)[O-]	O=C(O[CH]F)OC[N+](=O)[O-] + [H]	431